**Electron affinities of radicals (calculated, gas phase, 298.15 K, from a machine-learned potential, ±0.02 eV)**

radical: anion; electron affinity (eV)
- [CH2]S(=O)(=O)CC(=O)C=CC[N+](=O)[O-]: [CH2-]S(=O)(=O)CC(=O)C=CC[N+](=O)[O-]; 2.832
- CS(=O)(=O)[CH]C(=O)C=CC[N+](=O)[O-]: CS(=O)(=O)[CH-]C(=O)C=CC[N+](=O)[O-]; 3.677